Reaction energies (computed, gas phase, 298.15 K, from a machine-learned potential, ±3 kJ/mol)

reaction                                                                                    heat of reaction (kJ/mol)  Gibbs energy of reaction (kJ/mol)  log10 K
ethane (CC) + NC(=O)CCCCC=O = CC(=O)CCCCC(N)=O + methane (C)                                -44                        -41                                7.3
CN=C(C)CCCCC(N)=O + water (O) = CC(=O)CCCCC(N)=O + methylamine (CN)                         4                          -1                                 0.1
CC(CCCCC(N)=O)=NO + water (O) = CC(=O)CCCCC(N)=O + hydroxylamine (NO)                       37                         35                                 -6.1
CC(=O)CCCCC(=O)O + ammonia (N) = CC(=O)CCCCC(N)=O + water (O)                               -7                         -7                                 1.2
CC(=O)CCCCC(C)C = CC(=O)CCCCC1CC1 + hydrogen ([H][H])                                       157                        121                                -21.2
CC(O)(O)CCCCC1CC1 = CC(=O)CCCCC1CC1 + water (O)                                             20                         -32                                5.6
CC(=O)CCCCC1CC1Cl + hydrogen chloride (Cl) = CC(=O)CCCCC1CC1 + chlorine (ClCl)              119                        115                                -20.2
CC(CCCCC1CC1)=NO + water (O) = CC(=O)CCCCC1CC1 + hydroxylamine (NO)                         44                         35                                 -6.2
CN=C(C)CCCCCc1ccccc1 + water (O) = CC(=O)CCCCCc1ccccc1 + methylamine (CN)                   0                          -4                                 0.7
CC(O)(C#N)CCCCCc1ccccc1 = CC(=O)CCCCCc1ccccc1 + hydrogen cyanide (C#N)                      41                         -7                                 1.3
CC(=O)CCC(Cl)CCc1ccccc1 + hydrogen chloride (Cl) = CC(=O)CCCCCc1ccccc1 + chlorine (ClCl)    139                        139                                -24.3
CC(O)CCCCCc1ccccc1 = CC(=O)CCCCCc1ccccc1 + hydrogen ([H][H])                                54                         17                                 -3.0
[N-]=[N+]=NCCCCC(=O)CCl + hydrogen chloride (Cl) = CC(=O)CCCCN=[N+]=[N-] + chlorine (ClCl)  104                        97                                 -16.9
CC(=O)CCCCn1ccnn1 = CC(=O)CCCCN=[N+]=[N-] + acetylene (C#C)                                 282                        225                                -39.5
CC(=O)CCCCN + nitrogen (N#N) = CC(=O)CCCCN=[N+]=[N-] + hydrogen ([H][H])                    317                        320                                -56.1
acetone (CC(C)=O) + CCCCN=[N+]=[N-] = CC(=O)CCCCN=[N+]=[N-] + methane (C)                   -13                        -2                                 0.4